Conformers (calculated, isolated molecules, atoms numbered as in the SMILES, hydrogens last, machine-learned potential, ±0.4 kJ/mol)

C[C@H](Cl)N(C)C

conformer	shape	ΔE (kJ/mol)
1	C1-C2-N4-C5 56°	0.0
2	C1-C2-N4-C5 -79°	25.5
3	C1-C2-N4-C5 -172°	26.4

COC(=O)[C@H](Nc1ccc([N+](=O)[O-])cc1)C(=O)O

conformer	shape	ΔE (kJ/mol)
1	C1-O2-C3-O4 1°; O2-C3-C5-N6 -137°; C3-C5-N6-C7 56°; C5-N6-C7-C8 -165°; C9-C10-N11-O12 179°	0.0
2	C1-O2-C3-O4 1°; O2-C3-C5-N6 176°; C3-C5-N6-C7 151°; C5-N6-C7-C8 20°; C9-C10-N11-O12 0°; hydrogen bond N6-H···O4 2.15 Å	0.3
3	C1-O2-C3-O4 1°; O2-C3-C5-N6 68°; C3-C5-N6-C7 87°; C5-N6-C7-C8 -19°; C9-C10-N11-O12 1°	0.7
4	C1-O2-C3-O4 1°; O2-C3-C5-N6 -171°; C3-C5-N6-C7 -175°; C5-N6-C7-C8 -16°; C9-C10-N11-O12 -1°	0.7
5	C1-O2-C3-O4 1°; O2-C3-C5-N6 -180°; C3-C5-N6-C7 152°; C5-N6-C7-C8 24°; C9-C10-N11-O12 0°; hydrogen bond N6-H···O4 2.11 Å	3.3

COC(=O)c1c(C(C)=O)ccc(C(F)F)c1[P@](C)[C@H](C)CCO

conformer	shape	ΔE (kJ/mol)
1	C1-O2-C3-O4 -6°; O2-C3-C5-C6 -75°; C5-C6-C7-C8 166°; C11-C12-C13-F14 11°; C12-C16-P17-C18 -107°	0.0
2	C1-O2-C3-O4 8°; O2-C3-C5-C6 75°; C5-C6-C7-C8 -168°; C11-C12-C13-F14 -16°; C12-C16-P17-C18 -142°	0.5
3	C1-O2-C3-O4 9°; O2-C3-C5-C6 75°; C5-C6-C7-C8 -166°; C11-C12-C13-F14 -15°; C12-C16-P17-C18 -142°	8.7
4	C1-O2-C3-O4 3°; O2-C3-C5-C6 -68°; C5-C6-C7-C8 -36°; C11-C12-C13-F14 -25°; C12-C16-P17-C18 -118°	10.9
5	C1-O2-C3-O4 -9°; O2-C3-C5-C6 -74°; C5-C6-C7-C8 165°; C11-C12-C13-F14 11°; C12-C16-P17-C18 -109°	11.5

COC(=O)c1c(C(C)=O)ccc(C(F)F)c1[P@](C)[C@@H](C)CCO

conformer	shape	ΔE (kJ/mol)
1	C1-O2-C3-O4 6°; O2-C3-C5-C6 107°; C5-C6-C7-C8 160°; C11-C12-C13-F14 -106°; C12-C16-P17-C18 -103°; hydrogen bond O23-H···O4 1.98 Å	0.0
2	C1-O2-C3-O4 -1°; O2-C3-C5-C6 -53°; C5-C6-C7-C8 -56°; C11-C12-C13-F14 5°; C12-C16-P17-C18 -112°	13.6
3	C1-O2-C3-O4 9°; O2-C3-C5-C6 75°; C5-C6-C7-C8 -167°; C11-C12-C13-F14 26°; C12-C16-P17-C18 -144°	18.7
4	C1-O2-C3-O4 9°; O2-C3-C5-C6 91°; C5-C6-C7-C8 175°; C11-C12-C13-F14 -81°; C12-C16-P17-C18 -172°	20.8
5	C1-O2-C3-O4 9°; O2-C3-C5-C6 86°; C5-C6-C7-C8 -179°; C11-C12-C13-F14 -21°; C12-C16-P17-C18 -165°	23.2

CCSSCCO

conformer	shape	ΔE (kJ/mol)
1	C1-C2-S3-S4 -67°; C2-S3-S4-C5 -86°; S3-S4-C5-C6 -69°; S4-C5-C6-O7 -61°; C5-C6-O7-H17 57°	0.0
2	C1-C2-S3-S4 179°; C2-S3-S4-C5 94°; S3-S4-C5-C6 -65°; S4-C5-C6-O7 -57°; C5-C6-O7-H17 45°	1.9
3	C1-C2-S3-S4 179°; C2-S3-S4-C5 86°; S3-S4-C5-C6 69°; S4-C5-C6-O7 61°; C5-C6-O7-H17 -57°	2.3
4	C1-C2-S3-S4 -65°; C2-S3-S4-C5 -80°; S3-S4-C5-C6 -60°; S4-C5-C6-O7 82°; C5-C6-O7-H17 -59°	4.4
5	C1-C2-S3-S4 -62°; C2-S3-S4-C5 92°; S3-S4-C5-C6 55°; S4-C5-C6-O7 -84°; C5-C6-O7-H17 61°	4.9

NCOCCc1ccccc1

conformer	shape	ΔE (kJ/mol)
1	H12-N1-C2-O3 -60°; N1-C2-O3-C4 -179°; C2-O3-C4-C5 -179°; O3-C4-C5-C6 -179°; C4-C5-C6-C7 90°	0.0
2	H12-N1-C2-O3 -59°; N1-C2-O3-C4 178°; C2-O3-C4-C5 -176°; O3-C4-C5-C6 67°; C4-C5-C6-C7 94°	0.8
3	H12-N1-C2-O3 -53°; N1-C2-O3-C4 -78°; C2-O3-C4-C5 162°; O3-C4-C5-C6 -69°; C4-C5-C6-C7 -92°	1.7
4	H12-N1-C2-O3 -57°; N1-C2-O3-C4 -175°; C2-O3-C4-C5 106°; O3-C4-C5-C6 -61°; C4-C5-C6-C7 -84°	3.7
5	H12-N1-C2-O3 -58°; N1-C2-O3-C4 179°; C2-O3-C4-C5 80°; O3-C4-C5-C6 175°; C4-C5-C6-C7 90°	4.8